Computed conformers (gas phase, atoms numbered as in the SMILES, hydrogens last, ±0.1 kcal/mol)

**O=C[C@]12C[C@@]1([C@H](C1CCCCC1)C(F)(F)F)C[C@H]2CCC(F)F**

conformer: shape, ΔE (kcal/mol)
- 1: O1-C2-C3-C4 -160°; C4-C5-C6-C7 -146°; C5-C6-C7-C8 -91°; C5-C6-C13-F14 178°; C17-C18-C19-C20 174°; C6 on C7 equatorial, 0.00
- 2: O1-C2-C3-C4 -151°; C4-C5-C6-C7 47°; C5-C6-C7-C8 -180°; C5-C6-C13-F14 -47°; C17-C18-C19-C20 -69°; C6 on C7 equatorial, 0.30
- 3: O1-C2-C3-C4 -151°; C4-C5-C6-C7 50°; C5-C6-C7-C8 54°; C5-C6-C13-F14 -49°; C17-C18-C19-C20 -70°; C6 on C7 axial, 1.26
- 4: O1-C2-C3-C4 -155°; C4-C5-C6-C7 -156°; C5-C6-C7-C8 56°; C5-C6-C13-F14 82°; C17-C18-C19-C20 169°, 3.40
- 5: O1-C2-C3-C4 17°; C4-C5-C6-C7 -162°; C5-C6-C7-C8 54°; C5-C6-C13-F14 -69°; C17-C18-C19-C20 -60°, 4.27

**O=C[C@]12CC[C@H](CO)NCS[C@H]1CC2**

- 1: O1-C2-C3-C4 -34°; C5-C6-C7-O8 179°; C6-C7-O8-H23 179°, 0.00
- 2: O1-C2-C3-C4 -35°; C5-C6-C7-O8 -179°; C6-C7-O8-H23 -70°, 0.16
- 3: O1-C2-C3-C4 -33°; C5-C6-C7-O8 61°; C6-C7-O8-H23 -72°, 1.43
- 4: O1-C2-C3-C4 152°; C5-C6-C7-O8 60°; C6-C7-O8-H23 179°, 2.10
- 5: O1-C2-C3-C4 127°; C5-C6-C7-O8 -180°; C6-C7-O8-H23 -71°, 2.12

**O=C[C@]12CC[C@@H](CO)NCS[C@H]1CC2**

- 1: O1-C2-C3-C4 121°; C5-C6-C7-O8 180°; C6-C7-O8-H23 68°, 0.00
- 2: O1-C2-C3-C4 123°; C5-C6-C7-O8 73°; C6-C7-O8-H23 -67°, 0.64
- 3: O1-C2-C3-C4 -15°; C5-C6-C7-O8 -178°; C6-C7-O8-H23 -179°, 2.08
- 4: O1-C2-C3-C4 -15°; C5-C6-C7-O8 -179°; C6-C7-O8-H23 -173°; hydrogen bond N9-H···O8 2.20 Å, 2.20
- 5: O1-C2-C3-C4 -15°; C5-C6-C7-O8 62°; C6-C7-O8-H23 42°, 2.48

**O=C[C@]12CC[C@@H](CO)NCS[C@@H]1CC2**

- 1: O1-C2-C3-C4 -18°; C5-C6-C7-O8 171°; C6-C7-O8-H23 -61°, 0.00
- 2: O1-C2-C3-C4 -12°; C5-C6-C7-O8 69°; C6-C7-O8-H23 -75°, 1.26
- 3: O1-C2-C3-C4 -14°; C5-C6-C7-O8 67°; C6-C7-O8-H23 177°, 1.44
- 4: O1-C2-C3-C4 -18°; C5-C6-C7-O8 -174°; C6-C7-O8-H23 73°, 1.46
- 5: O1-C2-C3-C4 -23°; C5-C6-C7-O8 -65°; C6-C7-O8-H23 -178°, 2.13

**O=C[C@]12CC[C@H]1CN[C@@H](C(F)(F)F)SC2**

- 1: O1-C2-C3-C4 90°; N8-C9-C10-F11 -54°, 0.00
- 2: O1-C2-C3-C4 109°; N8-C9-C10-F11 177°, 2.55
- 3: O1-C2-C3-C4 82°; N8-C9-C10-F11 -43°, 2.94
- 4: O1-C2-C3-C4 4°; N8-C9-C10-F11 -49°, 2.99
- 5: O1-C2-C3-C4 113°; N8-C9-C10-F11 -171°, 3.41

**O=C[C@]12CC[C@@H]1CN[C@H](C(F)(F)F)SC2**

- 1: O1-C2-C3-C4 87°; N8-C9-C10-F11 58°, 0.00
- 2: O1-C2-C3-C4 44°; N8-C9-C10-F11 -180°, 2.87
- 3: O1-C2-C3-C4 43°; N8-C9-C10-F11 172°, 3.35